## Geometry and vibrations, computed (isolated molecules, Å, at the energy minimum)

### O=C(/C=C\CO)COC(F)(F)F, C6H7F3O3

19
O=C(/C=C\CO)COC(F)(F)F C6H7F3O3
C -1.0870 1.4435 -0.6485
F -1.0730 -0.3704 -3.6007
C -0.3206 0.6782 0.4193
H -1.9966 1.8367 -0.1989
C 0.3007 -1.5980 1.1731
H 0.0449 -2.6506 1.1903
F -0.4569 1.6820 -3.3872
H -0.4778 2.2781 -0.9889
O 1.3171 -0.5065 3.0887
C 1.5702 -1.1858 1.8757
O 0.3930 1.3239 1.1673
F 0.5787 0.1452 -2.3101
H 2.1453 -2.0714 2.1326
O -1.5184 0.6292 -1.7418
C -0.5360 -0.7725 0.5251
H 2.1740 -0.5708 1.2025
C -0.6295 0.5254 -2.7427
H -1.4027 -1.1719 0.0175
H 0.9746 0.3557 2.8266

Harmonic vibrations (cm^-1): 25, 43, 49, 77, 143, 162, 200, 261, 286, 348, 386, 443, 475, 518, 579, 585, 627, 645, 682, 694, 768, 862, 872, 928, 1003, 1021, 1060, 1086, 1109, 1192, 1200, 1221, 1253, 1267, 1319, 1323, 1385, 1388, 1439, 1456, 1485, 1510, 1660, 1735, 3027, 3084, 3120, 3146, 3166, 3199, 3764
Zero-point energy: 84.7 kcal/mol
Entropy at 298.15 K (vibrations below 60 cm^-1 counted as 60): 454.4 J/(mol K)
Rotational constants (GHz): 2.083, 0.465, 0.434

### COc1cnc(CN)c(/C=N/O)c1, C8H11N3O2

24
COc1cnc(CN)c(/C=N/O)c1 C8H11N3O2
C -2.6127 0.5710 -0.6406
C -0.1780 -0.1331 -0.3927
H 3.6451 -0.8745 3.1204
O 1.7566 -0.3229 2.7242
H -0.5683 0.4829 3.3381
H 2.9049 -1.7642 1.7707
H 1.8487 -0.7011 -0.0044
H -3.4439 0.6437 0.0632
H -2.8146 -0.2668 -1.3103
C 0.7845 -0.1484 1.7967
O 0.8634 -0.9961 -3.7167
N 0.9576 -0.9170 -2.3239
C -0.0735 -0.3370 -1.8405
N -2.4209 1.7672 -1.4667
C -0.4512 0.2989 2.2780
H -3.2669 1.9712 -1.9829
C 3.0067 -0.7883 2.2483
H 3.4455 -0.0829 1.5412
C -1.3780 0.2991 0.1769
H 1.6774 -1.4440 -3.9568
C 0.9238 -0.3658 0.4384
H -2.2469 2.5641 -0.8672
N -1.4987 0.5144 1.4964
H -0.8605 0.0295 -2.4899

Harmonic vibrations (cm^-1): 57, 74, 87, 112, 123, 144, 209, 233, 260, 285, 311, 319, 385, 412, 416, 446, 485, 532, 565, 617, 649, 735, 779, 827, 866, 906, 935, 966, 990, 1003, 1018, 1057, 1084, 1146, 1170, 1183, 1215, 1249, 1258, 1286, 1293, 1316, 1350, 1422, 1430, 1470, 1481, 1505, 1507, 1517, 1523, 1612, 1640, 1658, 1676, 3025, 3033, 3076, 3094, 3163, 3166, 3182, 3226, 3496, 3583, 3841
Zero-point energy: 121.1 kcal/mol
Entropy at 298.15 K (vibrations below 60 cm^-1 counted as 60): 470.9 J/(mol K)
Rotational constants (GHz): 0.947, 0.600, 0.380

### COc1cnc(CN)c(/C=N\O)c1, C8H11N3O2

24
COc1cnc(CN)c(/C=N\O)c1 C8H11N3O2
C 0.4067 0.6404 0.6598
C -1.3065 -1.6035 -1.9020
C 1.1123 1.0993 -1.5801
N -0.7489 -2.9379 -1.6528
H -2.0993 0.2805 3.4060
H 2.8609 3.4441 1.6303
H -1.3109 -3.6393 -2.1176
N 0.3179 0.1639 -2.0852
H 0.4287 0.8096 1.7218
C -1.2470 -1.2344 0.9823
H 2.4921 1.7660 2.0859
C -0.4274 -0.3525 0.1358
H -1.3763 -1.3434 -2.9598
H -2.3123 -1.5788 -1.4812
O 2.0466 2.3630 0.1488
H 1.7236 1.6653 -2.2712
O -1.5742 0.2811 2.6030
H 0.1772 -2.9934 -2.0573
C 2.1403 2.6395 1.5348
H -1.4290 -2.2335 0.6086
H 1.1781 2.9591 1.9379
N -1.7993 -1.0164 2.1173
C -0.4436 -0.5553 -1.2508
C 1.1905 1.3767 -0.2145

Harmonic vibrations (cm^-1): 45, 70, 88, 118, 132, 168, 214, 253, 257, 278, 305, 373, 410, 418, 461, 467, 502, 556, 571, 638, 698, 738, 776, 848, 869, 905, 922, 938, 956, 998, 1012, 1055, 1085, 1131, 1167, 1183, 1216, 1258, 1265, 1286, 1313, 1342, 1346, 1388, 1424, 1455, 1475, 1507, 1507, 1517, 1521, 1611, 1639, 1658, 1693, 3024, 3036, 3083, 3094, 3162, 3182, 3190, 3260, 3496, 3582, 3842
Zero-point energy: 121.5 kcal/mol
Entropy at 298.15 K (vibrations below 60 cm^-1 counted as 60): 464.6 J/(mol K)
Rotational constants (GHz): 0.989, 0.653, 0.414

### Cc1ccc(N(C)C)cc1, C9H13N

23
Cc1ccc(N(C)C)cc1 C9H13N
C 1.0934 2.6963 -0.4071
C 0.2876 -0.8302 1.7206
C -0.3887 -1.9006 1.1420
H 1.0909 3.5891 -1.0264
H -1.3982 -2.5278 -0.6407
H 1.0017 1.1654 1.5524
H -0.6604 -4.0323 1.1912
C -0.7177 -0.5167 -0.8303
H 0.7012 -0.9379 2.7156
H 0.8757 3.0054 0.6132
H 0.5834 1.1157 -2.8482
H -1.5083 -3.1727 2.4705
C -0.8808 -1.7147 -0.1467
C 0.4605 0.3760 1.0552
H 0.2355 -3.3858 2.5647
C -0.5903 -3.1928 1.8814
N 0.0748 1.7902 -0.8944
H 0.0427 2.7994 -2.7012
H -1.1269 1.4972 -2.5859
H 2.0985 2.2566 -0.4277
C -0.0537 0.5677 -0.2366
C -0.1104 1.7897 -2.3302
H -1.1107 -0.4374 -1.8315

Harmonic vibrations (cm^-1): 27, 61, 96, 179, 189, 223, 261, 350, 352, 389, 419, 481, 505, 534, 652, 701, 717, 820, 820, 824, 940, 968, 971, 1008, 1031, 1065, 1085, 1133, 1150, 1159, 1195, 1216, 1255, 1265, 1334, 1358, 1374, 1418, 1443, 1459, 1484, 1496, 1496, 1504, 1504, 1518, 1536, 1567, 1617, 1671, 2977, 2982, 3034, 3088, 3089, 3098, 3120, 3132, 3140, 3168, 3169, 3220, 3221
Zero-point energy: 126.2 kcal/mol
Entropy at 298.15 K (vibrations below 60 cm^-1 counted as 60): 416.9 J/(mol K)
Rotational constants (GHz): 3.465, 0.796, 0.658

### CC/N=C(/Cc1cccs1)OC, C9H13NOS

25
CC/N=C(/Cc1cccs1)OC C9H13NOS
H -2.3943 -1.9378 1.0377
H 1.4009 -2.7707 0.7214
H -2.6043 0.9844 1.9104
C -2.3502 -0.0595 2.0889
H 2.3602 3.0864 0.8402
O -0.1579 -1.5735 0.3084
H -0.7834 0.3696 -2.3165
C 1.0739 -2.1520 -0.1076
H 0.2349 1.5330 0.6543
H -1.2884 -0.1232 2.3231
H 0.9339 -2.7801 -0.9873
H 0.4131 -0.9201 -2.2934
C -0.8039 -0.7169 -0.5321
H -2.9137 -0.4090 2.9531
C 1.0197 1.5837 -0.0862
C -2.6726 -0.8972 0.8598
H 1.8260 -1.3907 -0.3088
C 1.0037 0.8384 -1.2315
C 2.9998 2.2961 -1.0600
H -3.7422 -0.8594 0.6608
N -1.9979 -0.3568 -0.3145
H 3.9277 2.8079 -1.2492
S 2.3957 1.1587 -2.1901
C -0.0468 -0.1331 -1.6937
C 2.1661 2.4220 0.0127

Harmonic vibrations (cm^-1): 31, 46, 69, 80, 111, 163, 205, 214, 225, 259, 299, 357, 392, 477, 484, 565, 575, 641, 667, 708, 758, 772, 812, 826, 849, 868, 899, 918, 965, 1056, 1076, 1095, 1104, 1125, 1144, 1174, 1179, 1200, 1228, 1269, 1294, 1314, 1353, 1377, 1398, 1405, 1477, 1482, 1484, 1499, 1508, 1513, 1517, 1523, 1580, 1733, 3038, 3040, 3041, 3059, 3091, 3116, 3117, 3120, 3125, 3157, 3208, 3224, 3256
Zero-point energy: 130.0 kcal/mol
Entropy at 298.15 K (vibrations below 60 cm^-1 counted as 60): 471.4 J/(mol K)
Rotational constants (GHz): 1.539, 0.476, 0.431

### CC/N=C(\Cc1cccs1)OC, C9H13NOS

25
CC/N=C(\Cc1cccs1)OC C9H13NOS
C -2.0012 -1.1611 0.7466
H 0.5375 -0.4916 -2.0975
H 1.2214 -2.5099 -0.6771
C -0.3034 1.1142 -0.9460
O 0.0853 2.4061 -0.8530
H -2.8174 -0.7018 -1.1846
C 1.5124 -0.4262 -0.2236
H -0.4127 4.2743 -0.3105
H 3.1207 -0.8939 2.8757
C 1.6055 -1.7695 0.0095
S 2.2040 0.4694 1.0737
N -1.4810 0.7681 -0.6438
C 2.6192 -0.9580 1.9254
C -1.8573 -0.6331 -0.6726
H -1.0451 -1.1175 1.2669
H -1.2052 2.9949 0.6575
H -1.7709 3.3247 -0.9840
H -2.7217 -0.5606 1.2988
C -0.8959 3.3037 -0.3386
H -2.3428 -2.1960 0.7374
H -1.1495 -1.2576 -1.2255
C 2.2431 -2.0784 1.2436
C 0.8668 0.2646 -1.3877
H 1.5763 0.9161 -1.8953
H 2.4120 -3.0806 1.6049

Harmonic vibrations (cm^-1): 14, 45, 64, 94, 133, 175, 196, 215, 236, 267, 295, 379, 460, 463, 497, 534, 575, 615, 677, 708, 737, 772, 799, 830, 852, 872, 910, 918, 962, 1054, 1066, 1089, 1098, 1133, 1160, 1173, 1186, 1210, 1229, 1268, 1297, 1312, 1353, 1379, 1397, 1410, 1475, 1483, 1485, 1489, 1496, 1503, 1508, 1526, 1580, 1738, 3018, 3040, 3056, 3071, 3074, 3119, 3126, 3129, 3135, 3168, 3204, 3225, 3256
Zero-point energy: 130.1 kcal/mol
Entropy at 298.15 K (vibrations below 60 cm^-1 counted as 60): 467.2 J/(mol K)
Rotational constants (GHz): 1.158, 0.636, 0.494